Computed conformers (gas phase, atoms numbered as in the SMILES, hydrogens last, machine-learned potential, ±0.1 kcal/mol)

C#CC[C@H](Cl)CN(C)C

| conformer | shape | ΔE (kcal/mol) |
| --- | --- | --- |
| 1 | C2-C3-C4-Cl5 65°; C3-C4-C6-N7 -62°; C4-C6-N7-C8 -81° | 0.00 |
| 2 | C2-C3-C4-Cl5 67°; C3-C4-C6-N7 -59°; C4-C6-N7-C8 -79° | 0.01 |
| 3 | C2-C3-C4-Cl5 -67°; C3-C4-C6-N7 -58°; C4-C6-N7-C8 -71° | 0.27 |
| 4 | C2-C3-C4-Cl5 -174°; C3-C4-C6-N7 54°; C4-C6-N7-C8 -130° | 0.87 |
| 5 | C2-C3-C4-Cl5 -172°; C3-C4-C6-N7 180°; C4-C6-N7-C8 -171° | 1.14 |

C#CC[C@H](Cl)Cc1ccc(C)cc1

| conformer | shape | ΔE (kcal/mol) |
| --- | --- | --- |
| 1 | C2-C3-C4-Cl5 -174°; C3-C4-C6-C7 56°; C4-C6-C7-C8 90° | 0.00 |
| 2 | C2-C3-C4-Cl5 67°; C3-C4-C6-C7 -62°; C4-C6-C7-C8 -77° | 0.07 |
| 3 | C2-C3-C4-Cl5 -173°; C3-C4-C6-C7 -171°; C4-C6-C7-C8 -98° | 0.48 |
| 4 | C2-C3-C4-Cl5 -64°; C3-C4-C6-C7 -65°; C4-C6-C7-C8 107° | 1.02 |
| 5 | C2-C3-C4-Cl5 -65°; C3-C4-C6-C7 -65°; C4-C6-C7-C8 -72° | 1.03 |

C#CC[C@H](Cl)Cc1ccc(N)cc1

| conformer | shape | ΔE (kcal/mol) |
| --- | --- | --- |
| 1 | C2-C3-C4-Cl5 -174°; C3-C4-C6-C7 56°; C4-C6-C7-C8 -90°; C9-C10-N11-H22 27° | 0.00 |
| 2 | C2-C3-C4-Cl5 67°; C3-C4-C6-C7 -62°; C4-C6-C7-C8 -78°; C9-C10-N11-H22 -156° | 0.04 |
| 3 | C2-C3-C4-Cl5 -174°; C3-C4-C6-C7 -173°; C4-C6-C7-C8 79°; C9-C10-N11-H22 27° | 0.62 |
| 4 | C2-C3-C4-Cl5 -65°; C3-C4-C6-C7 -64°; C4-C6-C7-C8 -72°; C9-C10-N11-H22 -156° | 1.01 |
| 5 | C2-C3-C4-Cl5 68°; C3-C4-C6-C7 -171°; C4-C6-C7-C8 -96°; C9-C10-N11-H22 156° | 1.60 |

C#CC[C@H](Cl)Cc1ccc(OC)cc1

| conformer | shape | ΔE (kcal/mol) |
| --- | --- | --- |
| 1 | C2-C3-C4-Cl5 -174°; C3-C4-C6-C7 54°; C4-C6-C7-C8 -90°; C9-C10-O11-C12 179° | 0.00 |
| 2 | C2-C3-C4-Cl5 -174°; C3-C4-C6-C7 54°; C4-C6-C7-C8 88°; C9-C10-O11-C12 179° | 0.04 |
| 3 | C2-C3-C4-Cl5 67°; C3-C4-C6-C7 -62°; C4-C6-C7-C8 -77°; C9-C10-O11-C12 -178° | 0.08 |
| 4 | C2-C3-C4-Cl5 67°; C3-C4-C6-C7 -62°; C4-C6-C7-C8 -79°; C9-C10-O11-C12 1° | 0.18 |
| 5 | C2-C3-C4-Cl5 -173°; C3-C4-C6-C7 -171°; C4-C6-C7-C8 -97°; C9-C10-O11-C12 0° | 0.51 |

C#CC[C@H](Cl)Cc1ccc([N+](=O)[O-])cc1

| conformer | shape | ΔE (kcal/mol) |
| --- | --- | --- |
| 1 | C2-C3-C4-Cl5 -175°; C3-C4-C6-C7 56°; C4-C6-C7-C8 -91°; C9-C10-N11-O12 179° | 0.00 |
| 2 | C2-C3-C4-Cl5 -173°; C3-C4-C6-C7 -172°; C4-C6-C7-C8 -99°; C9-C10-N11-O12 179° | 0.41 |
| 3 | C2-C3-C4-Cl5 68°; C3-C4-C6-C7 -173°; C4-C6-C7-C8 -96°; C9-C10-N11-O12 180° | 1.48 |
| 4 | C2-C3-C4-Cl5 -65°; C3-C4-C6-C7 -65°; C4-C6-C7-C8 -71°; C9-C10-N11-O12 -179° | 1.88 |
| 5 | C2-C3-C4-Cl5 -64°; C3-C4-C6-C7 -175°; C4-C6-C7-C8 -101°; C9-C10-N11-O12 180° | 1.95 |

C#CC[C@H](Cl)Cc1cccs1

| conformer | shape | ΔE (kcal/mol) |
| --- | --- | --- |
| 1 | C2-C3-C4-Cl5 67°; C3-C4-C6-C7 -61°; C4-C6-C7-C8 100° | 0.00 |
| 2 | C2-C3-C4-Cl5 -176°; C3-C4-C6-C7 54°; C4-C6-C7-C8 -90° | 0.12 |
| 3 | C2-C3-C4-Cl5 67°; C3-C4-C6-C7 -62°; C4-C6-C7-C8 -77° | 0.51 |
| 4 | C2-C3-C4-Cl5 -173°; C3-C4-C6-C7 -174°; C4-C6-C7-C8 -98° | 0.60 |
| 5 | C2-C3-C4-Cl5 -65°; C3-C4-C6-C7 -65°; C4-C6-C7-C8 -69° | 1.36 |